Distorted molecules, computed positions (Å) and forces (eV/Å, ±0.009). Atoms in the order of the SMILES, hydrogens last

C#C/C=C\C(=O)OCSC

Energy above the relaxed shape: 6.060 eV

| atom | x (Å) | y (Å) | z (Å) | Fx (eV/Å) | Fy (eV/Å) | Fz (eV/Å) |
| --- | --- | --- | --- | --- | --- | --- |
| C1 | 0.107 | 2.301 | -3.080 | 10.473 | -5.460 | 12.146 |
| C2 | 1.046 | 1.806 | -2.151 | -16.150 | 7.115 | -14.920 |
| C3 | 1.909 | 1.471 | -1.419 | 11.175 | -6.493 | 12.873 |
| C4 | 1.876 | 0.373 | -0.207 | -2.549 | 6.199 | -7.408 |
| C5 | 0.690 | -0.299 | -0.061 | -4.443 | -3.930 | -2.984 |
| O6 | -0.357 | -0.361 | -0.911 | 4.927 | 0.878 | 4.582 |
| O7 | 0.936 | -1.276 | 0.915 | -1.127 | 1.323 | -1.444 |
| C8 | -0.185 | -2.071 | 1.174 | -0.935 | -1.506 | 0.314 |
| S9 | -1.018 | -1.534 | 2.645 | -0.237 | -0.151 | 0.832 |
| C10 | -2.049 | -0.331 | 1.917 | -4.523 | 0.288 | -2.048 |
| H11 | -0.403 | 2.573 | -3.813 | -4.278 | 2.166 | -5.951 |
| H12 | 2.916 | 1.953 | -1.350 | -0.879 | -0.263 | -0.473 |
| H13 | 2.751 | 0.330 | 0.246 | 3.333 | -0.733 | 2.486 |
| H14 | 0.203 | -3.066 | 1.453 | -0.193 | 0.336 | -0.469 |
| H15 | -0.954 | -2.110 | 0.344 | 1.332 | 0.051 | 0.726 |
| H16 | -2.982 | 0.002 | 2.457 | 1.074 | -0.954 | 0.627 |
| H17 | -1.684 | 0.633 | 1.671 | 1.283 | 0.599 | -0.457 |
| H18 | -2.637 | -0.729 | 0.964 | 1.716 | 0.536 | 1.566 |

COC(C=O)(CP(C)C)OC

Energy above the relaxed shape: 0.482 eV

| atom | x (Å) | y (Å) | z (Å) | Fx (eV/Å) | Fy (eV/Å) | Fz (eV/Å) |
| --- | --- | --- | --- | --- | --- | --- |
| C1 | -0.265 | -2.143 | -0.627 | -0.024 | 0.018 | 0.033 |
| O2 | -0.479 | -1.383 | 0.552 | 0.032 | -0.040 | -0.081 |
| C3 | 0.500 | -0.399 | 0.807 | -0.210 | -0.196 | -0.339 |
| C4 | 0.121 | 0.125 | 2.204 | -6.498 | -5.450 | -5.683 |
| O5 | 0.822 | 0.716 | 2.822 | 7.032 | 5.921 | 6.202 |
| C6 | 0.479 | 0.758 | -0.184 | -0.027 | -0.054 | 0.012 |
| P7 | -1.136 | 1.659 | -0.242 | 0.017 | 0.003 | -0.001 |
| C8 | -0.592 | 3.054 | -1.304 | -0.024 | 0.019 | 0.022 |
| C9 | -2.053 | 0.687 | -1.499 | -0.010 | -0.003 | -0.017 |
| O10 | 1.794 | -0.919 | 0.769 | 0.045 | 0.012 | 0.019 |
| C11 | 2.069 | -1.917 | 1.746 | 0.014 | 0.031 | -0.043 |
| H12 | -1.095 | -2.841 | -0.690 | 0.006 | -0.007 | -0.002 |
| H13 | 0.675 | -2.692 | -0.578 | -0.004 | -0.008 | -0.003 |
| H14 | -0.259 | -1.514 | -1.517 | -0.001 | -0.002 | -0.015 |
| H15 | -0.897 | -0.130 | 2.537 | -0.381 | -0.231 | -0.121 |
| H16 | 0.791 | 0.409 | -1.171 | 0.010 | 0.016 | -0.016 |
| H17 | 1.229 | 1.471 | 0.164 | 0.019 | 0.019 | -0.001 |
| H18 | 0.077 | 3.704 | -0.742 | -0.009 | -0.006 | -0.007 |
| H19 | -1.462 | 3.639 | -1.602 | 0.015 | -0.005 | 0.004 |
| H20 | -0.079 | 2.703 | -2.201 | 0.013 | -0.004 | -0.021 |
| H21 | -2.951 | 1.239 | -1.778 | 0.010 | -0.005 | 0.005 |
| H22 | -1.458 | 0.511 | -2.398 | -0.003 | 0.003 | 0.008 |
| H23 | -2.360 | -0.267 | -1.075 | -0.001 | 0.002 | -0.001 |
| H24 | 3.015 | -2.365 | 1.460 | -0.006 | 0.000 | 0.015 |
| H25 | 1.292 | -2.681 | 1.757 | -0.018 | -0.019 | 0.006 |
| H26 | 2.164 | -1.475 | 2.737 | 0.001 | -0.011 | 0.023 |

C/N=C(/CN(C)C)[N+](=O)[O-]

Energy above the relaxed shape: 11.573 eV

| atom | x (Å) | y (Å) | z (Å) | Fx (eV/Å) | Fy (eV/Å) | Fz (eV/Å) |
| --- | --- | --- | --- | --- | --- | --- |
| C1 | 1.367 | 2.797 | -0.659 | 7.278 | 0.662 | 5.413 |
| N2 | 0.404 | 1.919 | -0.821 | -1.058 | -3.297 | -2.639 |
| C3 | 0.337 | 0.895 | -0.100 | -5.243 | 3.102 | 2.257 |
| C4 | -0.969 | 0.139 | -0.127 | 0.735 | -5.891 | -5.642 |
| N5 | -0.618 | -1.451 | 0.079 | 0.779 | 7.317 | 2.163 |
| C6 | 0.542 | -1.809 | -0.775 | 3.215 | 0.602 | 27.668 |
| C7 | -1.903 | -2.173 | 0.341 | 6.372 | 0.550 | 4.326 |
| N8 | 0.636 | 1.185 | 1.499 | -11.313 | 1.125 | -6.875 |
| O9 | 1.573 | 0.765 | 1.789 | 17.878 | -5.497 | 4.937 |
| O10 | -0.296 | 1.204 | 2.210 | -4.851 | 2.193 | 2.033 |
| H11 | 1.294 | 3.711 | -1.056 | -0.691 | 3.126 | -1.808 |
| H12 | 1.723 | 2.957 | 0.478 | -1.552 | 0.252 | -1.335 |
| H13 | 2.486 | 2.467 | -0.769 | -1.967 | -0.141 | -1.230 |
| H14 | -1.340 | 0.091 | -1.325 | 1.370 | 0.708 | 2.409 |
| H15 | -1.953 | 0.335 | 0.236 | 0.212 | 0.941 | 1.690 |
| H16 | 1.399 | -1.347 | -0.484 | 2.046 | 1.917 | 0.071 |
| H17 | 0.317 | -2.024 | -1.491 | -6.862 | -6.442 | -25.762 |
| H18 | 0.738 | -2.911 | -0.208 | 0.020 | 2.140 | -1.670 |
| H19 | -1.319 | -3.026 | 0.653 | -1.657 | -1.205 | 1.563 |
| H20 | -2.544 | -1.539 | 0.878 | -0.679 | -0.051 | 1.007 |
| H21 | -2.035 | -2.328 | -0.559 | -4.030 | -2.110 | -8.576 |

CN(C)CCc1ccc(N)cc1

Energy above the relaxed shape: 0.643 eV

| atom | x (Å) | y (Å) | z (Å) | Fx (eV/Å) | Fy (eV/Å) | Fz (eV/Å) |
| --- | --- | --- | --- | --- | --- | --- |
| C1 | -2.905 | 1.395 | 1.651 | 1.918 | 1.248 | -2.121 |
| N2 | -2.833 | 0.375 | 0.634 | 0.406 | -0.391 | -1.963 |
| C3 | -3.790 | 0.696 | -0.484 | -0.567 | -1.085 | 2.725 |
| C4 | -1.454 | 0.284 | 0.035 | -1.835 | -0.233 | 0.016 |
| C5 | -0.444 | -0.253 | 0.970 | 1.126 | -0.547 | 2.494 |
| C6 | 0.927 | -0.460 | 0.316 | -1.911 | -0.333 | 0.203 |
| C7 | 1.199 | -1.682 | -0.330 | -0.071 | 0.926 | 0.873 |
| C8 | 2.391 | -1.875 | -0.947 | 2.440 | -0.167 | -1.139 |
| C9 | 3.391 | -0.817 | -1.007 | -3.590 | -0.732 | 0.846 |
| N10 | 4.532 | -0.956 | -1.706 | 1.647 | -2.496 | -1.190 |
| C11 | 3.024 | 0.390 | -0.446 | 0.492 | 0.845 | 0.688 |
| C12 | 1.817 | 0.573 | 0.245 | 0.766 | -0.279 | -0.466 |
| H13 | -2.206 | 1.130 | 2.419 | 0.053 | 0.166 | 0.643 |
| H14 | -2.599 | 2.415 | 1.185 | -0.379 | -1.102 | 0.875 |
| H15 | -3.891 | 1.462 | 1.979 | -1.505 | 0.162 | 0.866 |
| H16 | -4.801 | 0.747 | 0.013 | 0.897 | 0.124 | -0.784 |
| H17 | -3.546 | 1.622 | -0.949 | 0.142 | 0.905 | -0.548 |
| H18 | -3.799 | -0.123 | -1.185 | 0.070 | -0.118 | -0.271 |
| H19 | -1.525 | -0.375 | -0.830 | -0.079 | -0.011 | -0.053 |
| H20 | -1.131 | 1.250 | -0.321 | 0.128 | 0.719 | -0.297 |
| H21 | -0.806 | -1.220 | 1.423 | 0.292 | 0.846 | -0.543 |
| H22 | -0.329 | 0.455 | 1.865 | -0.003 | -0.881 | -1.199 |
| H23 | 0.486 | -2.471 | -0.245 | -0.370 | -0.449 | -0.104 |
| H24 | 2.639 | -2.856 | -1.417 | -0.242 | 0.875 | 0.397 |
| H25 | 4.859 | -1.941 | -1.748 | -0.380 | 1.167 | -0.112 |
| H26 | 5.283 | -0.384 | -1.418 | 0.637 | 0.713 | 0.275 |
| H27 | 3.749 | 1.203 | -0.450 | -0.150 | -0.077 | -0.133 |
| H28 | 1.587 | 1.508 | 0.726 | 0.069 | 0.206 | 0.022 |